**Calculated enthalpies of homolysis (isolated molecules, 298.15 K, some bonds left out, machine-learned potential, ±0.02 eV)**

C=CC(OC#N)S(C)=O

bond: radicals formed, enthalpy of homolysis (eV)
C-S: C=C[CH]OC#N + C[S]=O, 1.548
C-O: C=C[CH]S(C)=O + N#C[O], 2.051
C-S: C=CC(OC#N)[S]=O + methyl radical ([CH3]), 2.417
C-H: C=C[C](OC#N)S(C)=O + hydrogen atom ([H]), 3.735
C-H: [CH2]S(=O)C(C=C)OC#N + hydrogen atom ([H]), 4.393
C-C: vinyl radical ([CH]=C) + CS(=O)[CH]OC#N, 4.442
C-H: C=[C]C(OC#N)S(C)=O + hydrogen atom ([H]), 4.711
C-H: [CH]=CC(OC#N)S(C)=O + hydrogen atom ([H]), 4.875

CCc1cnn[nH]1

C-C: methyl radical ([CH3]) + [CH2]c1cnn[nH]1, 3.387
C-H: C[CH]c1cnn[nH]1 + hydrogen atom ([H]), 3.806
C-H: [CH2]Cc1cnn[nH]1 + hydrogen atom ([H]), 4.400
N-H: CCC1=CN=N[N]1 + hydrogen atom ([H]), 4.523
C-C: ethyl radical ([CH2]C) + [c]1cnn[nH]1, 4.844
C-H: CCc1[c]nn[nH]1 + hydrogen atom ([H]), 5.189

CC1CC(S(C)(=O)=O)CO1

C-S: CC1C[CH]CO1 + C[S](=O)=O, 3.074
C-S: CC1CC([S](=O)=O)CO1 + methyl radical ([CH3]), 3.127
C-C: methyl radical ([CH3]) + CS(=O)(=O)C1C[CH]OC1, 3.783
C-H: CC1CC(S(C)(=O)=O)[CH]O1 + hydrogen atom ([H]), 4.058
C-H: C[C]1CC(S(C)(=O)=O)CO1 + hydrogen atom ([H]), 4.063
C-H: CC1[CH]C(S(C)(=O)=O)CO1 + hydrogen atom ([H]), 4.235
C-H: CC1C[C](S(C)(=O)=O)CO1 + hydrogen atom ([H]), 4.268
C-H: [CH2]C1CC(S(C)(=O)=O)CO1 + hydrogen atom ([H]), 4.470
C-H: [CH2]S(=O)(=O)C1COC(C)C1 + hydrogen atom ([H]), 4.505

Cc1ccc(C(Cl)Cl)cc1

C-Cl: Cc1ccc([CH]Cl)cc1 + chlorine atom ([Cl]), 2.919
C-H: [CH2]c1ccc(C(Cl)Cl)cc1 + hydrogen atom ([H]), 3.877
C-H: Cc1ccc([C](Cl)Cl)cc1 + hydrogen atom ([H]), 4.133
C-C: Cc1cc[c]cc1 + Cl[CH]Cl, 4.297
C-C: methyl radical ([CH3]) + ClC(Cl)c1cc[c]cc1, 4.502
C-H: Cc1[c]cc(C(Cl)Cl)cc1 + hydrogen atom ([H]), 4.895
C-H: Cc1c[c]c(C(Cl)Cl)cc1 + hydrogen atom ([H]), 4.937